**Bond strengths, computed (isolated molecules, 298.15 K, machine-learned potential, ±2 kJ/mol)**

FC(F)(F)OC1COC2CSCSC21:

bond: radicals formed | bond dissociation enthalpy (kJ/mol)
C-F: [F] + F[C](F)OC1COC2CSCSC21 | 536
C-O: F[C](F)F + [O]C1COC2CSCSC12 | 436
C-H: FC(F)(F)O[C]1COC2CSCSC12 + [H] | 418
C-O: [O]C(F)(F)F + [CH]1COC2CSCSC12 | 407
C-H: FC(F)(F)OC1COC2[CH]SCSC21 + [H] | 396
C-H: FC(F)(F)OC1[CH]OC2CSCSC12 + [H] | 389
C-H: FC(F)(F)OC1COC2CSCS[C]21 + [H] | 380
C-H: FC(F)(F)OC1CO[C]2CSCSC21 + [H] | 380
C-H: FC(F)(F)OC1COC2CS[CH]SC21 + [H] | 369

CC(=O)CC(=O)C=CCF:

C-H: CC(=O)CC(=O)[C]=CCF + [H] | 466
C-H: CC(=O)CC(=O)C=[C]CF + [H] | 461
C-C: [CH]=CC(=O)CC(C)=O + [CH2]F | 429
C-C: CC(=O)C[C]=O + [CH]=CCF | 410
C-H: [CH2]C(=O)CC(=O)C=CCF + [H] | 406
C-F: [CH2]C=CC(=O)CC(C)=O + [F] | 395
C-H: CC(=O)[CH]C(=O)C=CCF + [H] | 384
C-C: [CH3] + O=[C]CC(=O)C=CCF | 360
C-H: CC(=O)CC(=O)C=C[CH]F + [H] | 341
C-C: [CH2]C(C)=O + O=[C]C=CCF | 326
C-C: C[C]=O + [CH2]C(=O)C=CCF | 321

CC(=O)C(C)CCCN:

C-H: [CH2]C(CCCN)C(C)=O + [H] | 424
N-H: CC(=O)C(C)CCC[NH] + [H] | 420
C-H: CC(=O)C(C)[CH]CCN + [H] | 416
C-H: CC(=O)C(C)C[CH]CN + [H] | 415
C-H: [CH2]C(=O)C(C)CCCN + [H] | 405
C-H: CC(=O)C(C)CC[CH]N + [H] | 383
C-C: [CH2]C(C)C(C)=O + [CH2]CN | 380
C-H: C[C](CCCN)C(C)=O + [H] | 374
C-N: [CH2]CCC(C)C(C)=O + [NH2] | 360
C-C: [CH3] + CC([C]=O)CCCN | 355
C-C: [CH2]CC(C)C(C)=O + [CH2]N | 346
C-C: C[C]=O + C[CH]CCCN | 346
C-C: CC(=O)[CH]CCCN + [CH3] | 338
C-C: C[CH]C(C)=O + [CH2]CCN | 336

Oc1cccc(C2CC2)c1O:

C-H: Oc1[c]ccc(C2CC2)c1O + [H] | 481
C-C: Oc1[c]cccc1O + [CH]1CC1 | 478
C-O: [OH] + Oc1[c]cccc1C1CC1 | 477
C-H: Oc1cc[c]c(C2CC2)c1O + [H] | 476
C-H: Oc1c[c]cc(C2CC2)c1O + [H] | 474
C-O: Oc1[c]c(C2CC2)ccc1 + [OH] | 474
C-H: Oc1cccc(C2[CH]C2)c1O + [H] | 457
C-H: Oc1cccc([C]2CC2)c1O + [H] | 407
O-H: [O]c1cccc(C2CC2)c1O + [H] | 339
O-H: [O]c1c(O)cccc1C1CC1 + [H] | 329

Cc1cc(CN)nc(Br)n1:

C-H: Cc1[c]c(CN)nc(Br)n1 + [H] | 480
C-C: [CH3] + NCc1c[c]nc(Br)n1 | 425
N-H: Cc1cc(C[NH])nc(Br)n1 + [H] | 417
C-C: Cc1c[c]nc(Br)n1 + [CH2]N | 392
C-H: [CH2]c1cc(CN)nc(Br)n1 + [H] | 386
C-Br: Cc1cc(CN)n[c]n1 + [Br] | 326
C-N: [CH2]c1cc(C)nc(Br)n1 + [NH2] | 319
C-H: Cc1cc([CH]N)nc(Br)n1 + [H] | 312

CS(=O)(=O)c1cccc(C(=O)OCC2CC2)c1:

C-H: CS(=O)(=O)c1[c]c(C(=O)OCC2CC2)ccc1 + [H] | 482
C-H: CS(=O)(=O)c1[c]ccc(C(=O)OCC2CC2)c1 + [H] | 479
C-H: CS(=O)(=O)c1cc[c]c(C(=O)OCC2CC2)c1 + [H] | 479
C-H: CS(=O)(=O)c1c[c]cc(C(=O)OCC2CC2)c1 + [H] | 475
C-H: CS(=O)(=O)c1cccc(C(=O)OCC2[CH]C2)c1 + [H] | 456
C-H: CS(=O)(=O)c1cccc(C(=O)OC[C]2CC2)c1 + [H] | 450
C-C: CS(=O)(=O)c1c[c]ccc1 + O=[C]OCC1CC1 | 449
C-H: [CH2]S(=O)(=O)c1cccc(C(=O)OCC2CC2)c1 + [H] | 436
C-O: CS(=O)(=O)c1cccc([C]=O)c1 + [O]CC1CC1 | 424
C-C: [CH2]OC(=O)c1cccc(S(C)(=O)=O)c1 + [CH]1CC1 | 415
C-H: CS(=O)(=O)c1cccc(C(=O)O[CH]C2CC2)c1 + [H] | 405
C-O: CS(=O)(=O)c1cccc(C([O])=O)c1 + [CH2]C1CC1 | 371
C-S: C[S](=O)=O + O=C(OCC1CC1)c1c[c]ccc1 | 346
C-S: [CH3] + O=C(OCC1CC1)c1cccc([S](=O)=O)c1 | 301

N#CC1CC(c2ccccc2)CCC1=O:

C-H: N#CC1CC(c2cc[c]cc2)CCC1=O + [H] | 469
C-H: N#CC1CC(c2[c]cccc2)CCC1=O + [H] | 468
C-H: N#CC1CC(c2c[c]ccc2)CCC1=O + [H] | 467
C-C: [C]#N + O=C1[CH]CC(c2ccccc2)CC1 | 454
C-C: N#CC1C[CH]CCC1=O + [c]1ccccc1 | 424
C-H: N#CC1[CH]C(c2ccccc2)CCC1=O + [H] | 416
C-H: N#CC1CC(c2ccccc2)[CH]CC1=O + [H] | 410
C-H: N#CC1CC(c2ccccc2)C[CH]C1=O + [H] | 381
C-H: N#CC1C[C](c2ccccc2)CCC1=O + [H] | 371
C-H: N#C[C]1CC(c2ccccc2)CCC1=O + [H] | 360

N#Cc1cnc(Cl)nc1:

C-C: [C]#N + Clc1nc[c]cn1 | 555
C-H: N#Cc1[c]nc(Cl)nc1 + [H] | 456
C-Cl: N#Cc1cn[c]nc1 + [Cl] | 392